Deprotonation enthalpies (calculated, gas phase, 298.15 K, machine-learned potential, ±2 kJ/mol):

CC(=O)NC(N)C(=O)OCC=O

ion formed: atom; deprotonation enthalpy (kJ/mol)
CC(=O)[N-]C(N)C(=O)OCC=O: N; 1442
CC(=O)NC(N)C(=O)O[CH-]C=O: C; 1471
CC(=O)N[C-](N)C(=O)OCC=O: C; 1486
[CH2-]C(=O)NC(N)C(=O)OCC=O: C; 1518
CC(=O)NC([NH-])C(=O)OCC=O: N; 1541

CC(=O)NC(N)C(=O)OCCc1ccccc1

CC(=O)[N-]C(N)C(=O)OCCc1ccccc1: N; 1458
CC(=O)N[C-](N)C(=O)OCCc1ccccc1: C; 1494
[CH2-]C(=O)NC(N)C(=O)OCCc1ccccc1: C; 1532
CC(=O)NC([NH-])C(=O)OCCc1ccccc1: N; 1555

CC(=O)NC(N)C(=O)OCF

CC(=O)[N-]C(N)C(=O)OCF: N; 1454
CC(=O)N[C-](N)C(=O)OCF: C; 1473
[CH2-]C(=O)NC(N)C(=O)OCF: C; 1538
CC(=O)NC([NH-])C(=O)OCF: N; 1550